# Conformers, computed (gas phase, atoms numbered as in the SMILES, hydrogens last, machine-learned potential, ±0.004 eV)

## CC(C)(C)[C@](N)(O)Cc1ccc(Cl)cc1

conformer: shape, relative energy (eV)
1: C1-C2-C5-N6 -177°; C2-C5-N6-H25 173°; C2-C5-O7-H27 80°; C2-C5-C8-C9 -170°; C5-C8-C9-C10 -79°, 0.000
2: C1-C2-C5-N6 169°; C2-C5-N6-H25 61°; C2-C5-O7-H27 174°; C2-C5-C8-C9 164°; C5-C8-C9-C10 89°, 0.027
3: C1-C2-C5-N6 -69°; C2-C5-N6-H25 -62°; C2-C5-O7-H27 53°; C2-C5-C8-C9 60°; C5-C8-C9-C10 -117°, 0.109

## C1CC[C@H]2NCCNC[C@H]2C1

1: N5 on C4 axial; C9 on C10 equatorial, 0.000
2: differs in other angles, 0.069
3: differs in other angles, 0.151
4: differs in other angles, 0.217

## COc1ccc(CC(=O)CC(C)=O)cc1

1: C1-O2-C3-C4 0°; C5-C6-C7-C8 -107°; C6-C7-C8-O9 -143°; C7-C8-C10-C11 53°; C8-C10-C11-C12 -159°, 0.000
2: C1-O2-C3-C4 -180°; C5-C6-C7-C8 69°; C6-C7-C8-O9 -111°; C7-C8-C10-C11 84°; C8-C10-C11-C12 91°, 0.001
3: C1-O2-C3-C4 -1°; C5-C6-C7-C8 -74°; C6-C7-C8-O9 143°; C7-C8-C10-C11 -56°; C8-C10-C11-C12 162°, 0.005
4: C1-O2-C3-C4 -179°; C5-C6-C7-C8 79°; C6-C7-C8-O9 -108°; C7-C8-C10-C11 -90°; C8-C10-C11-C12 -43°, 0.017
5: C1-O2-C3-C4 180°; C5-C6-C7-C8 -102°; C6-C7-C8-O9 -91°; C7-C8-C10-C11 -74°; C8-C10-C11-C12 -54°, 0.025